# Computed bond lengths and angles (gas phase, atoms numbered as in the SMILES, hydrogens last)

## NCC(=O)NCCc1ccccc1

bond: length (Å)
N1-C2: 1.460
C2-C3: 1.521
C3=O4: 1.222
C3-N5: 1.348
N5-C6: 1.447
C6-C7: 1.536
C7-C8: 1.502
C8:C9: 1.395
C9:C10: 1.391
C10:C11: 1.391
C11:C12: 1.391
C12:C13: 1.392
C13:C8: 1.396
N1-H14: 1.012
N1-H15: 1.009
C2-H16: 1.090
C2-H17: 1.092
N5-H18: 1.008
C6-H19: 1.089
C6-H20: 1.089
C7-H21: 1.088
C7-H22: 1.091
C9-H23: 1.083
C10-H24: 1.081
C11-H25: 1.081
C12-H26: 1.082
C13-H27: 1.083

angle: value (degrees)
N1-C2-C3: 112.2
C2-C3-O4: 121.3
C2-C3-N5: 114.7
O4-C3-N5: 123.9
C3-N5-C6: 121.6
N5-C6-C7: 112.7
C6-C7-C8: 111.9
C7-C8-C9: 121.0
C7-C8-C13: 120.4
C9-C8-C13: 118.5
C8-C9-C10: 120.9
C9-C10-C11: 120.1
C10-C11-C12: 119.6
C11-C12-C13: 120.1

## NC[C@H]1N[C@](F)(CCO)[C@H](N)CN1CSc1ccc(Br)cc1

bond: length (Å)
N1-C2: 1.464
C2-C3: 1.518
C3-N4: 1.463
N4-C5: 1.449
C5-F6: 1.397
C5-C7: 1.522
C7-C8: 1.528
C8-O9: 1.414
C5-C10: 1.535
C10-N11: 1.452
C10-C12: 1.536
C12-N13: 1.457
N13-C14: 1.420
C14-S15: 1.884
S15-C16: 1.768
C16:C17: 1.396
C17:C18: 1.390
C18:C19: 1.389
C19-Br20: 1.887
C19:C21: 1.389
C21:C22: 1.390
N13-C3: 1.458
C22:C16: 1.396
N1-H23: 1.010
N1-H24: 1.011
C2-H25: 1.095
C2-H26: 1.089
C3-H27: 1.091
N4-H28: 1.017
C7-H29: 1.092
C7-H30: 1.091
C8-H31: 1.092
C8-H32: 1.089
O9-H33: 0.968
C10-H34: 1.093
N11-H35: 1.011
N11-H36: 1.012
C12-H37: 1.089
C12-H38: 1.095
C14-H39: 1.088
C14-H40: 1.087
C17-H41: 1.081
C18-H42: 1.080
C21-H43: 1.080
C22-H44: 1.081

angle: value (degrees)
N1-C2-C3: 107.9
C2-C3-N4: 108.4
C2-C3-N13: 114.1
N4-C3-N13: 114.3
C3-N4-C5: 111.7
N4-C5-F6: 105.2
N4-C5-C7: 112.2
N4-C5-C10: 110.8
F6-C5-C7: 106.7
F6-C5-C10: 106.7
C7-C5-C10: 114.6
C5-C7-C8: 114.5
C7-C8-O9: 113.3
C5-C10-N11: 116.6

## NC[C@H]1N[C@](F)(CCO)[C@@H](N)CN1CSc1ccc(Br)cc1

bond: length (Å)
N1-C2: 1.461
C2-C3: 1.527
C3-N4: 1.453
N4-C5: 1.447
C5-F6: 1.395
C5-C7: 1.519
C7-C8: 1.526
C8-O9: 1.413
C5-C10: 1.535
C10-N11: 1.455
C10-C12: 1.520
C12-N13: 1.466
N13-C14: 1.448
C14-S15: 1.820
S15-C16: 1.770
C16:C17: 1.394
C17:C18: 1.391
C18:C19: 1.388
C19-Br20: 1.888
C19:C21: 1.389
C21:C22: 1.390
N13-C3: 1.474
C22:C16: 1.394
N1-H23: 1.009
N1-H24: 1.011
C2-H25: 1.090
C2-H26: 1.091
C3-H27: 1.101
N4-H28: 1.015
C7-H29: 1.090
C7-H30: 1.092
C8-H31: 1.089
C8-H32: 1.092
O9-H33: 0.968
C10-H34: 1.092
N11-H35: 1.013
N11-H36: 1.011
C12-H37: 1.088
C12-H38: 1.100
C14-H39: 1.084
C14-H40: 1.100
C17-H41: 1.081
C18-H42: 1.080
C21-H43: 1.080
C22-H44: 1.082

angle: value (degrees)
N1-C2-C3: 108.7
C2-C3-N4: 106.4
C2-C3-N13: 114.1
N4-C3-N13: 110.2
C3-N4-C5: 114.2
N4-C5-F6: 104.9
N4-C5-C7: 111.8
N4-C5-C10: 111.4
F6-C5-C7: 106.7
F6-C5-C10: 107.3
C7-C5-C10: 114.1
C5-C7-C8: 113.2
C7-C8-O9: 113.3
C5-C10-N11: 113.9

## NC[C@H]1N[C@@](F)(CCO)[C@H](N)CN1CSc1ccc(Br)cc1

bond: length (Å)
N1-C2: 1.456
C2-C3: 1.518
C3-N4: 1.473
N4-C5: 1.425
C5-F6: 1.430
C5-C7: 1.517
C7-C8: 1.521
C8-O9: 1.416
C5-C10: 1.525
C10-N11: 1.453
C10-C12: 1.533
C12-N13: 1.453
N13-C14: 1.425
C14-S15: 1.855
S15-C16: 1.766
C16:C17: 1.396
C17:C18: 1.390
C18:C19: 1.389
C19-Br20: 1.888
C19:C21: 1.388
C21:C22: 1.391
N13-C3: 1.441
C22:C16: 1.397
N1-H23: 1.012
N1-H24: 1.011
C2-H25: 1.091
C2-H26: 1.097
C3-H27: 1.099
N4-H28: 1.014
C7-H29: 1.088
C7-H30: 1.093
C8-H31: 1.095
C8-H32: 1.089
O9-H33: 0.967
C10-H34: 1.089
N11-H35: 1.013
N11-H36: 1.011
C12-H37: 1.091
C12-H38: 1.095
C14-H39: 1.087
C14-H40: 1.087
C17-H41: 1.081
C18-H42: 1.080
C21-H43: 1.080
C22-H44: 1.083

angle: value (degrees)
N1-C2-C3: 111.2
C2-C3-N4: 107.5
C2-C3-N13: 114.3
N4-C3-N13: 111.1
C3-N4-C5: 115.1
N4-C5-F6: 109.7
N4-C5-C7: 110.8
N4-C5-C10: 109.6
F6-C5-C7: 105.9
F6-C5-C10: 105.9
C7-C5-C10: 114.7
C5-C7-C8: 114.2
C7-C8-O9: 114.0
C5-C10-N11: 109.5